Conformers of NCC(=O)/N=C/c1ccc(F)cc1 (computed, isolated molecules, atoms numbered as in the SMILES, hydrogens last, ±0.004 eV)

| conformer | shape | energy above the lowest (eV) |
| --- | --- | --- |
| 1 | H14-N1-C2-C3 -52°; N1-C2-C3-O4 6°; C2-C3-N5-C6 144°; N5-C6-C7-C8 0° | 0.000 |
| 2 | H14-N1-C2-C3 -57°; N1-C2-C3-O4 0°; C2-C3-N5-C6 -179°; N5-C6-C7-C8 -1° | 0.027 |
| 3 | H14-N1-C2-C3 33°; N1-C2-C3-O4 -17°; C2-C3-N5-C6 -145°; N5-C6-C7-C8 0° | 0.032 |
| 4 | H14-N1-C2-C3 63°; N1-C2-C3-O4 -141°; C2-C3-N5-C6 -144°; N5-C6-C7-C8 1° | 0.066 |
| 5 | H14-N1-C2-C3 -179°; N1-C2-C3-O4 -146°; C2-C3-N5-C6 -140°; N5-C6-C7-C8 1° | 0.089 |